Reaction energies (computed, isolated molecules, 298.15 K, machine-learned potential, ±0.8 kcal/mol):

reaction	type	heat of reaction (kcal/mol)
CC(=O)Nc1cccnc1C + chlorine (ClCl) → CC(=O)Nc1cc(Cl)cnc1C + hydrogen chloride (Cl)	chlorination of the aromatic ring	-28.5
CC(=O)Nc1cccnc1C + nitric acid (O[N+](=O)[O-]) → CC(=O)Nc1ccc([N+](=O)[O-])nc1C + water (O)	nitration of the aromatic ring with nitric acid	-29.8
CC(=O)Nc1cccnc1C + chlorine (ClCl) → Cc1ncccc1NC(=O)CCl + hydrogen chloride (Cl)	chlorination of a saturated carbon	-27.1
CC(=O)Nc1cccnc1C + chlorine (ClCl) → CC(=O)Nc1c(Cl)ccnc1C + hydrogen chloride (Cl)	chlorination of the aromatic ring	-27.9
CC(=O)Nc1cccnc1C(=O)O + nitric acid (O[N+](=O)[O-]) → CC(=O)Nc1ccc([N+](=O)[O-])nc1C(=O)O + water (O)	nitration of the aromatic ring with nitric acid	-27.5
CC(=O)Nc1cccnc1C(=O)O + methane (C) → CC(=O)Nc1cccnc1C + formic acid (O=CO)	exchange of groups with methane	14.4
CC(=O)Nc1cccnc1C(=O)O + chlorine (ClCl) → O=C(CCl)Nc1cccnc1C(=O)O + hydrogen chloride (Cl)	chlorination of a saturated carbon	-24.8
CC(=O)Nc1cccnc1C(=O)O + chlorine (ClCl) → CC(=O)Nc1cc(Cl)cnc1C(=O)O + hydrogen chloride (Cl)	chlorination of the aromatic ring	-27.8